Reaction enthalpies from bond strengths (calculated, isolated molecules, 298.15 K, bond dissociation enthalpies in kcal/mol, ±0.6 kcal/mol)

Nc1ccc2cc(C(=O)O)oc2c1 + hydrogen sulfide, S → NS + O=C(O)c1cc2ccccc2o1; broken N-C in Nc1ccc2cc(C(=O)O)oc2c1 104.7, S-H in hydrogen sulfide, S 90.9; formed N-S in NS 66.6, C-H in O=C(O)c1cc2ccccc2o1 113.1; ΔH 195.6 - 179.7 = 15.9 kcal/mol

Nc1ccc2cc([N+](=O)[O-])oc2c1 + hydrogen fluoride, F → NF + O=[N+]([O-])c1cc2ccccc2o1; broken N-C in Nc1ccc2cc([N+](=O)[O-])oc2c1 105.3, F-H in hydrogen fluoride, F 136.3; formed N-F in NF 69.7, C-H in O=[N+]([O-])c1cc2ccccc2o1 113.4; ΔH 241.6 - 183.1 = 58.5 kcal/mol

O=C(O)c1cc2ccc(-c3ccccc3)cc2o1 + chlorine, ClCl → O=C(O)c1cc2ccc(-c3ccccc3Cl)cc2o1 + hydrogen chloride, Cl; broken C-H in O=C(O)c1cc2ccc(-c3ccccc3)cc2o1 112.5, Cl-Cl in chlorine, ClCl 57.8; formed C-Cl in O=C(O)c1cc2ccc(-c3ccccc3Cl)cc2o1 94.8, H-Cl in hydrogen chloride, Cl 103.0; ΔH 170.3 - 197.8 = -27.5 kcal/mol